Isomers (calculated, gas phase, 298.15 K):

**C6H5N5O3S (±0.7 kcal/mol)**

isomer	ΔH relative to the lowest isomer listed (kcal/mol)
CS(=O)(=O)c1nc(O)nc2nncnc12	0.0
N#CNS(=O)(=O)c1nnccc1C(N)=O	4.2
O=S(=O)(Nc1ccccn1)c1nnon1	38.3
O=S(=O)(Nc1cccnc1)c1nnon1	44.3

**C10H14FN3O2 (±0.3 kcal/mol)**

isomer	ΔH relative to the lowest isomer listed (kcal/mol)
CC(=O)[C@H]1CCc2nn(CCO)nc2[C@H]1F	0.0
CC(=O)[C@H]1CCc2nn(CCO)nc2[C@@H]1F	0.5

**C5H11NO4S (±0.2 kcal/mol)**

isomer	ΔH relative to the lowest isomer listed (kcal/mol)
NCC/C=C/COS(=O)(=O)O	0.0
NCC/C=C\COS(=O)(=O)O	0.5

**C6H12O (±0.17 kcal/mol)**

isomer	ΔH relative to the lowest isomer listed (kcal/mol)
C/C=C/CCOC	0.0
C/C=C\CCOC	1.2

**C12H15N3S (±0.3 kcal/mol)**

isomer	ΔH relative to the lowest isomer listed (kcal/mol)
NN(C#C[C@H]1CC[C@@H]2C[C@@H]2C1)c1cnsc1	0.0
NN(C#C[C@H]1CC[C@H]2C[C@H]2C1)c1cnsc1	0.5
NN(C#C[C@H]1CC[C@H]2C[C@@H]2C1)c1cnsc1	29.5
NN(C#C[C@H]1CC[C@@H]2C[C@H]2C1)c1cnsc1	30.0

**CH4O2S (±0.2 kcal/mol)**

isomer	ΔH relative to the lowest isomer listed (kcal/mol)
OC(O)S	0.0
OOCS	62.5

**C9H14BFN2O3 (±0.3 kcal/mol)**

isomer	ΔH relative to the lowest isomer listed (kcal/mol)
O=C/C(=C/F)OB(O)[C@H]1C[C@@H]2NCC[C@@H]2N1	0.0
O=C/C(=C/F)OB(O)[C@H]1C[C@H]2NCC[C@H]2N1	0.0

**C11H12 (±0.5 kcal/mol)**

isomer	ΔH relative to the lowest isomer listed (kcal/mol)
C1=C(c2ccccc2)CCC1	0.0
CC#CC1=C[C@H]2C=CC[C@@H]1C2	50.5
C#CCC1=C[C@H]2C=CC[C@@H]1C2	57.4